# Vibrations (computed, gas phase, harmonic)

## NC(=O)n1nnc(SC[C@]23CCCC[C@@]2(B(O)O)CCC3)n1, C12H20BN5O3S

Harmonic vibrations (cm^-1): 28, 42, 50, 79, 90, 97, 117, 133, 138, 145, 171, 197, 223, 248, 252, 285, 290, 301, 313, 344, 367, 370, 378, 396, 406, 471, 494, 521, 538, 542, 550, 572, 578, 621, 641, 666, 679, 708, 715, 720, 742, 758, 761, 806, 815, 847, 871, 881, 897, 937, 957, 976, 1000, 1005, 1014, 1042, 1054, 1060, 1066, 1074, 1087, 1106, 1116, 1119, 1151, 1182, 1197, 1214, 1218, 1234, 1240, 1246, 1278, 1284, 1292, 1300, 1310, 1322, 1333, 1339, 1343, 1350, 1365, 1373, 1380, 1391, 1394, 1422, 1426, 1461, 1474, 1486, 1488, 1490, 1495, 1504, 1511, 1524, 1616, 1843, 2968, 3015, 3021, 3034, 3046, 3053, 3059, 3061, 3069, 3073, 3075, 3082, 3092, 3116, 3129, 3140, 3603, 3749, 3773, 3886
Zero-point energy: 215.8 kcal/mol
Entropy at 298.15 K (vibrations below 60 cm^-1 counted as 60): 613.2 J/(mol K)
Rotational constants (GHz): 0.474, 0.196, 0.164

## OCSSCc1ccco1, C6H8O2S2

Harmonic vibrations (cm^-1): 30, 61, 79, 105, 163, 196, 235, 326, 366, 390, 444, 526, 608, 621, 671, 717, 722, 754, 823, 872, 883, 901, 931, 955, 1030, 1090, 1098, 1153, 1186, 1197, 1236, 1275, 1290, 1324, 1412, 1425, 1451, 1495, 1546, 1639, 3059, 3062, 3129, 3135, 3260, 3270, 3293, 3770
Zero-point energy: 84.6 kcal/mol
Entropy at 298.15 K (vibrations below 60 cm^-1 counted as 60): 429.7 J/(mol K)
Rotational constants (GHz): 1.462, 0.794, 0.666

## S[C@]1(/C=C/c2ccccc2)CCC[C@H](Cl)CC1, C15H19ClS

Harmonic vibrations (cm^-1): 16, 32, 66, 79, 89, 112, 165, 192, 213, 244, 270, 284, 287, 309, 330, 358, 400, 407, 410, 447, 480, 516, 528, 575, 613, 628, 674, 702, 724, 755, 777, 835, 840, 850, 855, 869, 879, 918, 930, 954, 974, 987, 994, 1000, 1006, 1017, 1023, 1050, 1078, 1088, 1102, 1125, 1156, 1173, 1181, 1198, 1202, 1225, 1236, 1261, 1274, 1293, 1313, 1317, 1342, 1347, 1364, 1369, 1369, 1393, 1398, 1401, 1407, 1479, 1482, 1484, 1493, 1505, 1511, 1533, 1626, 1650, 1694, 2694, 3016, 3024, 3030, 3048, 3051, 3080, 3088, 3090, 3091, 3094, 3099, 3147, 3164, 3171, 3181, 3190, 3198, 3209
Zero-point energy: 190.7 kcal/mol
Entropy at 298.15 K (vibrations below 60 cm^-1 counted as 60): 539.5 J/(mol K)
Rotational constants (GHz): 0.799, 0.160, 0.153

## CP(C)N1[C@H](Oc2ccccn2)O[C@H](OC(F)(F)F)C[C@@H]1C=O, C13H16F3N2O4P

Harmonic vibrations (cm^-1): 14, 22, 28, 33, 40, 53, 64, 75, 98, 116, 159, 168, 180, 196, 205, 224, 228, 236, 271, 286, 303, 313, 349, 396, 416, 424, 448, 483, 497, 524, 553, 556, 613, 615, 628, 654, 663, 690, 697, 709, 714, 748, 792, 824, 827, 864, 873, 882, 888, 904, 909, 958, 965, 981, 1006, 1007, 1013, 1028, 1054, 1064, 1081, 1099, 1123, 1137, 1141, 1158, 1159, 1205, 1222, 1251, 1280, 1285, 1304, 1310, 1316, 1317, 1326, 1331, 1340, 1342, 1376, 1400, 1411, 1413, 1441, 1463, 1465, 1473, 1476, 1479, 1494, 1510, 1627, 1648, 1782, 2964, 3022, 3026, 3049, 3059, 3074, 3092, 3107, 3110, 3128, 3130, 3132, 3184, 3196, 3217, 3222
Zero-point energy: 183.6 kcal/mol
Entropy at 298.15 K (vibrations below 60 cm^-1 counted as 60): 660.6 J/(mol K)
Rotational constants (GHz): 0.232, 0.213, 0.140

## CP(C)N1[C@H](Oc2ccccn2)O[C@@H](OC(F)(F)F)C[C@H]1C=O, C13H16F3N2O4P

Harmonic vibrations (cm^-1): 28, 32, 34, 45, 50, 64, 68, 82, 93, 147, 152, 171, 174, 190, 205, 212, 214, 246, 252, 295, 328, 354, 358, 366, 405, 418, 451, 489, 520, 535, 564, 580, 607, 625, 631, 657, 682, 686, 706, 718, 748, 759, 790, 802, 819, 830, 870, 881, 883, 899, 925, 954, 963, 973, 983, 1006, 1008, 1010, 1020, 1031, 1062, 1094, 1119, 1134, 1148, 1160, 1188, 1197, 1201, 1240, 1280, 1285, 1300, 1313, 1313, 1320, 1327, 1332, 1353, 1385, 1391, 1396, 1409, 1421, 1434, 1456, 1467, 1468, 1473, 1478, 1482, 1511, 1629, 1649, 1786, 2934, 3036, 3040, 3047, 3065, 3080, 3115, 3121, 3124, 3131, 3144, 3151, 3185, 3197, 3216, 3222
Zero-point energy: 183.8 kcal/mol
Entropy at 298.15 K (vibrations below 60 cm^-1 counted as 60): 656.1 J/(mol K)
Rotational constants (GHz): 0.259, 0.244, 0.151

## CP(C)N1[C@H](Oc2ccccn2)O[C@@H](OC(F)(F)F)C[C@@H]1C=O, C13H16F3N2O4P

Harmonic vibrations (cm^-1): 22, 27, 31, 45, 50, 58, 66, 84, 96, 120, 154, 166, 176, 184, 204, 205, 226, 240, 257, 266, 322, 347, 379, 400, 417, 424, 446, 458, 516, 532, 548, 581, 602, 627, 634, 652, 677, 688, 700, 714, 748, 749, 794, 808, 830, 842, 874, 885, 888, 904, 912, 940, 971, 980, 993, 1001, 1009, 1010, 1025, 1045, 1064, 1074, 1101, 1123, 1142, 1153, 1162, 1201, 1234, 1238, 1277, 1286, 1311, 1314, 1319, 1321, 1331, 1334, 1343, 1355, 1388, 1392, 1411, 1427, 1439, 1457, 1462, 1468, 1471, 1482, 1488, 1512, 1624, 1647, 1782, 2930, 3031, 3032, 3050, 3093, 3112, 3120, 3123, 3130, 3146, 3155, 3169, 3178, 3197, 3217, 3222
Zero-point energy: 183.8 kcal/mol
Entropy at 298.15 K (vibrations below 60 cm^-1 counted as 60): 658.5 J/(mol K)
Rotational constants (GHz): 0.439, 0.157, 0.145